# Bond dissociation enthalpy by substituent (computed, gas phase, 298.15 K, ±0.5 kcal/mol)

substituent: molecule | product | bond dissociation enthalpy (kcal/mol)
ethynyl: C#CC(O)(CCC(=O)O)OC | C#CC(O)(CCC(=O)O)O[CH2] + [H] | 95.8
silyl: COC(O)([SiH3])CCC(=O)O | [CH2]OC(O)([SiH3])CCC(=O)O + [H] | 95.8
H: COC(O)CCC(=O)O | [CH2]OC(O)CCC(=O)O + [H] | 97.1
4-methoxyphenyl: COc1ccc(C(O)(CCC(=O)O)OC)cc1 | [CH2]OC(O)(CCC(=O)O)c1ccc(OC)cc1 + [H] | 97.4
methylthio: COC(O)(CCC(=O)O)SC | [CH2]OC(O)(CCC(=O)O)SC + [H] | 97.6

mercapto: O=[N+]([O-])NCCCS | [CH2]CN[N+](=O)[O-] + [CH2]S | 84.9
hydroxy: O=[N+]([O-])NCCCO | [CH2]CN[N+](=O)[O-] + [CH2]O | 89.4
methoxy: COCCCN[N+](=O)[O-] | [CH2]OC + [CH2]CN[N+](=O)[O-] | 89.9
H: CCCN[N+](=O)[O-] | [CH3] + [CH2]CN[N+](=O)[O-] | 90.8
fluoro: O=[N+]([O-])NCCCF | [CH2]CN[N+](=O)[O-] + [CH2]F | 93.1

aminomethyl: NCc1nc2ccc(F)cc2[nH]1 | NCc1nc2[c]cc(F)cc2[nH]1 + [H] | 114.7
hydroxy: Oc1nc2ccc(F)cc2[nH]1 | Oc1nc2[c]cc(F)cc2[nH]1 + [H] | 114.9
H: Fc1ccc2nc[nH]c2c1 | Fc1c[c]c2nc[nH]c2c1 + [H] | 114.9
carbamoyl: NC(=O)c1nc2ccc(F)cc2[nH]1 | NC(=O)c1nc2[c]cc(F)cc2[nH]1 + [H] | 115.0
cyano: N#Cc1nc2ccc(F)cc2[nH]1 | N#Cc1nc2[c]cc(F)cc2[nH]1 + [H] | 115.5